# Calculated conformers (isolated molecules, atoms numbered as in the SMILES, hydrogens last, machine-learned potential, ±0.1 kcal/mol)

## C[C@@H](c1cccnc1)[C@@H]1CC[C@H]2[C@H](CC[C@@H]2N)C1

conformer: shape | ΔE (kcal/mol)
1: C1-C2-C3-C4 64°; C1-C2-C9-C10 177°; C15-C16-N17-H39 64° | 0.00
2: C1-C2-C3-C4 63°; C1-C2-C9-C10 177°; C15-C16-N17-H39 -64° | 0.17
3: C1-C2-C3-C4 37°; C1-C2-C9-C10 -70°; C15-C16-N17-H39 64° | 0.21
4: C1-C2-C3-C4 66°; C1-C2-C9-C10 -178°; C15-C16-N17-H39 -65° | 0.63
5: C1-C2-C3-C4 34°; C1-C2-C9-C10 62°; C15-C16-N17-H39 -53° | 0.71

## C[C@@H](c1cccnc1)[C@@H]1CCC[C@@H]2CCCC[C@@H]21

1: C1-C2-C3-C4 63°; C1-C2-C9-C10 178°; C2 on C9 equatorial; C14 on C13 equatorial; C17 on C18 axial; C12 on C13 axial; C9 on C18 equatorial | 0.00
2: C1-C2-C3-C4 60°; C1-C2-C9-C10 -70°; C2 on C9 equatorial; C14 on C13 equatorial; C17 on C18 axial; C12 on C13 axial; C9 on C18 equatorial | 3.08

## C[C@@H](c1cccnc1)[C@@H]1CCC[C@H]2CCCC[C@@H]21

1: C1-C2-C3-C4 63°; C1-C2-C9-C10 -171° | 0.00
2: C1-C2-C3-C4 63°; C1-C2-C9-C10 -71° | 2.41
3: C1-C2-C3-C4 63°; C1-C2-C9-C10 -179° | 2.53
4: C1-C2-C3-C4 10°; C1-C2-C9-C10 53° | 2.60
5: C1-C2-C3-C4 -170°; C1-C2-C9-C10 53° | 2.69

## C[C@@H](c1cccnc1)[C@H]1CCC[C@@H]2CCCC[C@@H]21

1: C1-C2-C3-C4 64°; C1-C2-C9-C10 51° | 0.00
2: C1-C2-C3-C4 -119°; C1-C2-C9-C10 50° | 0.39
3: C1-C2-C3-C4 34°; C1-C2-C9-C10 -52° | 1.21
4: C1-C2-C3-C4 -150°; C1-C2-C9-C10 -52° | 1.45
5: C1-C2-C3-C4 30°; C1-C2-C9-C10 -61° | 1.85

## C[C@@H](c1cccnc1)C1CCCCC1

1: C1-C2-C3-C4 62°; C1-C2-C9-C10 178°; C2 on C9 equatorial | 0.00
2: C1-C2-C3-C4 45°; C1-C2-C9-C10 -65°; C2 on C9 equatorial | 0.46
3: C1-C2-C3-C4 34°; C1-C2-C9-C10 67°; C2 on C9 equatorial | 0.90
4: C1-C2-C3-C4 62°; C1-C2-C9-C10 177° | 5.55
5: C1-C2-C3-C4 -116°; C1-C2-C9-C10 54° | 5.89

## C[C@@H](c1cccnc1)[C@H]1CCCSC1

1: C1-C2-C3-C4 65°; C1-C2-C9-C10 56°; C2 on C9 equatorial | 0.00
2: C1-C2-C3-C4 44°; C1-C2-C9-C10 169°; C2 on C9 equatorial | 0.36
3: C1-C2-C3-C4 -116°; C1-C2-C9-C10 56°; C2 on C9 equatorial | 0.45
4: C1-C2-C3-C4 30°; C1-C2-C9-C10 -59°; C2 on C9 equatorial | 0.95
5: C1-C2-C3-C4 112°; C1-C2-C9-C10 -43°; C2 on C9 equatorial | 2.99